Bond dissociation enthalpies, calculated (isolated molecules, 298.15 K, some bonds left out, from a machine-learned potential, ±3 kJ/mol)

**CCOC(Oc1n[nH]c(COC#N)n1)C1CCNC1**

bond	radicals formed	bond dissociation enthalpy (kJ/mol)
C-C	CCOC(Oc1n[c][nH]n1)C1CCNC1 + [CH2]OC#N	463.4
C-O	CCOC([O])C1CCNC1 + N#COCc1n[c]n[nH]1	458.3
C-O	CCOC(Oc1n[nH]c(C[O])n1)C1CCNC1 + [C]#N	447.0
C-H	CCOC(Oc1n[nH]c(COC#N)n1)C1[CH]CNC1 + [H]	412.5
C-H	CCO[C](Oc1n[nH]c(COC#N)n1)C1CCNC1 + [H]	411.1
C-H	CCOC(Oc1n[nH]c(COC#N)n1)[C]1CCNC1 + [H]	408.3
C-H	C[CH]OC(Oc1n[nH]c(COC#N)n1)C1CCNC1 + [H]	404.1
N-H	CCOC(OC1=N[N]C(COC#N)=N1)C1CCNC1 + [H]	403.2
N-H	CCOC(Oc1n[nH]c(COC#N)n1)C1CC[N]C1 + [H]	384.7
C-O	CC[O] + N#COCc1nc(O[CH]C2CCNC2)n[nH]1	382.2
C-H	CCOC(Oc1n[nH]c([CH]OC#N)n1)C1CCNC1 + [H]	382.0
C-H	CCOC(Oc1n[nH]c(COC#N)n1)C1C[CH]NC1 + [H]	381.4
C-H	CCOC(Oc1n[nH]c(COC#N)n1)C1[CH]NCC1 + [H]	380.7
C-C	[CH3] + [CH2]OC(Oc1n[nH]c(COC#N)n1)C1CCNC1	373.0
C-C	CCO[CH]Oc1n[nH]c(COC#N)n1 + [CH]1CCNC1	372.2
C-O	[CH2]C + N#COCc1nc(OC([O])C2CCNC2)n[nH]1	358.9
C-O	CCO[CH]C1CCNC1 + N#COCc1nc([O])n[nH]1	308.6
C-O	[CH2]c1nc(OC(OCC)C2CCNC2)n[nH]1 + N#C[O]	219.3

**CCOC1(B(O)O)CC(CBr)CC(C(F)(F)F)C1**

bond	radicals formed	bond dissociation enthalpy (kJ/mol)
B-O	CCOC1([B]O)CC(CBr)CC(C(F)(F)F)C1 + [OH]	636.1
C-F	CCOC1(B(O)O)CC(CBr)CC([C](F)F)C1 + [F]	539.9
O-H	CCOC1(B([O])O)CC(CBr)CC(C(F)(F)F)C1 + [H]	472.2
C-H	[CH2]COC1(B(O)O)CC(CBr)CC(C(F)(F)F)C1 + [H]	433.7
C-C	CCOC1(B(O)O)C[CH]CC(CBr)C1 + F[C](F)F	426.9
C-H	CCOC1(B(O)O)CC(CBr)[CH]C(C(F)(F)F)C1 + [H]	425.2
C-H	CCOC1(B(O)O)C[C](C(F)(F)F)CC(CBr)C1 + [H]	422.5
C-H	CCOC1(B(O)O)CC([CH]Br)CC(C(F)(F)F)C1 + [H]	420.0
C-H	CCOC1(B(O)O)[CH]C(C(F)(F)F)CC(CBr)C1 + [H]	413.1
C-H	CCOC1(B(O)O)[CH]C(CBr)CC(C(F)(F)F)C1 + [H]	411.8
C-B	CCO[C]1CC(CBr)CC(C(F)(F)F)C1 + O[B]O	405.7
C-H	C[CH]OC1(B(O)O)CC(CBr)CC(C(F)(F)F)C1 + [H]	401.9
C-H	CCOC1(B(O)O)C[C](CBr)CC(C(F)(F)F)C1 + [H]	398.3
C-C	CCOC1(B(O)O)C[CH]CC(C(F)(F)F)C1 + [CH2]Br	379.6
C-C	[CH3] + [CH2]OC1(B(O)O)CC(CBr)CC(C(F)(F)F)C1	370.3
C-O	[CH2]C + [O]C1(B(O)O)CC(CBr)CC(C(F)(F)F)C1	346.6
C-O	CC[O] + OB(O)[C]1CC(CBr)CC(C(F)(F)F)C1	330.6
C-Br	[CH2]C1CC(C(F)(F)F)CC(OCC)(B(O)O)C1 + [Br]	305.3

**CCOC1(Br)CCC(S(=O)(=O)c2ncccc2OC)N1**

bond	radicals formed	bond dissociation enthalpy (kJ/mol)
C-H	CCOC1(Br)CCC(S(=O)(=O)c2nc[c]cc2OC)N1 + [H]	474.2
C-H	CCOC1(Br)CCC(S(=O)(=O)c2ncc[c]c2OC)N1 + [H]	470.6
C-H	CCOC1(Br)CCC(S(=O)(=O)c2n[c]ccc2OC)N1 + [H]	460.4
C-H	[CH2]COC1(Br)CCC(S(=O)(=O)c2ncccc2OC)N1 + [H]	431.0
C-O	CCOC1(Br)CCC(S(=O)(=O)c2[c]cccn2)N1 + C[O]	428.2
C-H	CCOC1(Br)C[CH]C(S(=O)(=O)c2ncccc2OC)N1 + [H]	414.5
C-H	[CH2]Oc1cccnc1S(=O)(=O)C1CCC(Br)(OCC)N1 + [H]	413.0
C-H	C[CH]OC1(Br)CCC(S(=O)(=O)c2ncccc2OC)N1 + [H]	406.0
C-H	CCOC1(Br)CC[C](S(=O)(=O)c2ncccc2OC)N1 + [H]	380.4
C-C	[CH3] + [CH2]OC1(Br)CCC(S(=O)(=O)c2ncccc2OC)N1	370.0
C-O	CC[O] + COc1cccnc1S(=O)(=O)C1CC[C](Br)N1	366.4
C-Br	CCO[C]1CCC(S(=O)(=O)c2ncccc2OC)N1 + [Br]	299.7
C-S	CCOC1(Br)CCC([S](=O)=O)N1 + COc1[c]nccc1	288.0
C-O	CCOC1(Br)CCC(S(=O)(=O)c2ncccc2[O])N1 + [CH3]	281.9
C-S	CCOC1(Br)CC[CH]N1 + COc1cccnc1[S](=O)=O	275.4

**CCOC1(C(=O)NC2CCCCC2)CCCNC1**

bond	radicals formed	bond dissociation enthalpy (kJ/mol)
N-H	CCOC1(C(=O)[N]C2CCCCC2)CCCNC1 + [H]	449.8
C-H	[CH2]COC1(C(=O)NC2CCCCC2)CCCNC1 + [H]	419.1
C-N	CCOC1(C([NH])=O)CCCNC1 + [CH]1CCCCC1	416.1
C-H	CCOC1(C(=O)NC2CCCCC2)C[CH]CNC1 + [H]	415.8
C-H	CCOC1(C(=O)NC2[CH]CCCC2)CCCNC1 + [H]	415.4
C-H	CCOC1(C(=O)NC2CC[CH]CC2)CCCNC1 + [H]	414.7
C-H	CCOC1(C(=O)NC2C[CH]CCC2)CCCNC1 + [H]	414.3
C-N	CCOC1([C]=O)CCCNC1 + [NH]C1CCCCC1	405.2
C-H	CCOC1(C(=O)NC2CCCCC2)[CH]CCNC1 + [H]	403.8
N-H	CCOC1(C(=O)NC2CCCCC2)CCC[N]C1 + [H]	403.7
C-H	C[CH]OC1(C(=O)NC2CCCCC2)CCCNC1 + [H]	392.9
C-H	CCOC1(C(=O)N[C]2CCCCC2)CCCNC1 + [H]	390.1
C-H	CCOC1(C(=O)NC2CCCCC2)CC[CH]NC1 + [H]	386.4
C-C	[CH3] + [CH2]OC1(C(=O)NC2CCCCC2)CCCNC1	355.0
C-C	CCO[C]1CCCNC1 + O=[C]NC1CCCCC1	350.5
C-O	CC[O] + O=C(NC1CCCCC1)[C]1CCCNC1	340.5
C-O	[CH2]C + [O]C1(C(=O)NC2CCCCC2)CCCNC1	321.0

**CCOC1(C(C)=O)CCCCCC1Nc1ccccn1**

bond	radicals formed	bond dissociation enthalpy (kJ/mol)
C-H	CCOC1(C(C)=O)CCCCCC1Nc1cc[c]cn1 + [H]	479.1
C-H	CCOC1(C(C)=O)CCCCCC1Nc1[c]cccn1 + [H]	472.7
C-H	CCOC1(C(C)=O)CCCCCC1Nc1c[c]ccn1 + [H]	468.0
C-H	CCOC1(C(C)=O)CCCCCC1Nc1ccc[c]n1 + [H]	448.4
C-N	CCOC1(C(C)=O)CCCCCC1[NH] + [c]1ccccn1	437.5
C-H	[CH2]COC1(C(C)=O)CCCCCC1Nc1ccccn1 + [H]	428.6
C-H	CCOC1(C(C)=O)CCCC[CH]C1Nc1ccccn1 + [H]	416.6
C-H	CCOC1(C(C)=O)[CH]CCCCC1Nc1ccccn1 + [H]	412.6
C-H	CCOC1(C(C)=O)CC[CH]CCC1Nc1ccccn1 + [H]	412.1
C-H	CCOC1(C(C)=O)CCC[CH]CC1Nc1ccccn1 + [H]	410.8
C-H	CCOC1(C(C)=O)C[CH]CCCC1Nc1ccccn1 + [H]	407.6
C-H	C[CH]OC1(C(C)=O)CCCCCC1Nc1ccccn1 + [H]	399.3
C-H	[CH2]C(=O)C1(OCC)CCCCCC1Nc1ccccn1 + [H]	398.9
N-H	CCOC1(C(C)=O)CCCCCC1[N]c1ccccn1 + [H]	396.1
C-H	CCOC1(C(C)=O)CCCCC[C]1Nc1ccccn1 + [H]	388.1
C-C	[CH3] + [CH2]OC1(C(C)=O)CCCCCC1Nc1ccccn1	367.4
C-C	CCOC1([C]=O)CCCCCC1Nc1ccccn1 + [CH3]	354.3
C-O	[CH2]C + CC(=O)C1([O])CCCCCC1Nc1ccccn1	345.7
C-O	CC[O] + CC(=O)[C]1CCCCCC1Nc1ccccn1	326.0
C-C	CCO[C]1CCCCCC1Nc1ccccn1 + C[C]=O	323.3
C-N	CCOC1(C(C)=O)[CH]CCCCC1 + [NH]c1ccccn1	320.0